## Computed vibrations (gas phase, harmonic)

### CP(C)[C@@H]1CCC[C@H]2CCCC[C@H]2O1, C12H23OP

Frequencies (harmonic, cm-1): 45, 60, 71, 118, 158, 164, 190, 200, 228, 243, 263, 284, 291, 295, 366, 390, 393, 406, 461, 492, 553, 605, 641, 692, 717, 730, 776, 808, 824, 834, 851, 868, 884, 905, 923, 928, 930, 965, 973, 990, 1007, 1037, 1055, 1080, 1086, 1100, 1112, 1145, 1152, 1175, 1184, 1238, 1246, 1266, 1283, 1294, 1308, 1315, 1326, 1330, 1345, 1365, 1370, 1374, 1376, 1386, 1389, 1396, 1401, 1410, 1423, 1465, 1465, 1474, 1478, 1481, 1485, 1487, 1494, 1500, 1501, 1506, 2996, 3012, 3014, 3018, 3021, 3022, 3023, 3026, 3027, 3030, 3036, 3042, 3064, 3066, 3070, 3073, 3074, 3081, 3087, 3108, 3113, 3129, 3140
Zero-point energy: 210.3 kcal/mol
Entropy at 298.15 K (vibrations below 60 cm^-1 counted as 60): 504.0 J/(mol K)
Rotational constants (GHz): 1.025, 0.445, 0.343

### CP(C)[C@@H]1CCCC[C@H](CN)[C@@](NN)(OC(=O)c2nnco2)C1, C14H26N5O3P

Frequencies (harmonic, cm-1): 18, 30, 43, 53, 67, 79, 98, 120, 131, 139, 156, 160, 175, 185, 190, 204, 221, 229, 236, 256, 269, 275, 278, 308, 314, 322, 342, 355, 384, 406, 427, 439, 467, 476, 527, 535, 592, 649, 664, 678, 687, 703, 726, 740, 754, 798, 800, 822, 829, 851, 859, 871, 874, 887, 898, 915, 917, 938, 953, 961, 962, 968, 984, 987, 1010, 1014, 1030, 1076, 1099, 1115, 1125, 1132, 1149, 1150, 1167, 1197, 1206, 1216, 1226, 1233, 1260, 1274, 1288, 1293, 1309, 1319, 1320, 1328, 1333, 1340, 1366, 1368, 1384, 1387, 1392, 1402, 1405, 1414, 1429, 1464, 1468, 1478, 1480, 1485, 1490, 1493, 1499, 1514, 1516, 1548, 1557, 1574, 1665, 1679, 1788, 3014, 3017, 3018, 3022, 3027, 3028, 3030, 3042, 3064, 3065, 3074, 3078, 3080, 3084, 3088, 3097, 3113, 3115, 3118, 3122, 3299, 3462, 3502, 3512, 3579, 3597
Zero-point energy: 261.4 kcal/mol
Entropy at 298.15 K (vibrations below 60 cm^-1 counted as 60): 680.6 J/(mol K)
Rotational constants (GHz): 0.315, 0.186, 0.141

### CP(C)[C@@H]1CCCC[C@]1(S)CO[C@@H]1N[C@H](C(F)F)CCO1, C14H26F2NO2PS

Frequencies (harmonic, cm-1): 16, 27, 39, 60, 89, 92, 114, 125, 135, 144, 161, 174, 195, 209, 213, 225, 238, 248, 255, 268, 283, 295, 321, 330, 344, 353, 381, 398, 423, 444, 487, 513, 527, 534, 563, 625, 644, 682, 696, 718, 740, 746, 818, 820, 832, 841, 870, 876, 881, 885, 908, 918, 933, 962, 966, 980, 995, 1002, 1004, 1015, 1059, 1074, 1098, 1100, 1110, 1112, 1141, 1148, 1149, 1175, 1180, 1184, 1208, 1214, 1243, 1252, 1257, 1283, 1291, 1300, 1313, 1321, 1326, 1332, 1334, 1341, 1366, 1372, 1379, 1380, 1385, 1393, 1394, 1411, 1420, 1423, 1443, 1466, 1468, 1478, 1482, 1485, 1488, 1492, 1496, 1503, 1511, 1513, 1521, 2700, 2932, 2984, 3002, 3006, 3020, 3021, 3026, 3030, 3031, 3034, 3034, 3060, 3072, 3073, 3077, 3084, 3088, 3106, 3110, 3115, 3116, 3122, 3125, 3147, 3494
Zero-point energy: 250.2 kcal/mol
Entropy at 298.15 K (vibrations below 60 cm^-1 counted as 60): 652.8 J/(mol K)
Rotational constants (GHz): 0.422, 0.141, 0.126

### CP(C)[C@@H]1CCCC[C@H]1OC(=O)Nc1nnon1, C10H17N4O3P

Frequencies (harmonic, cm-1): 18, 29, 39, 45, 72, 90, 99, 139, 149, 195, 203, 226, 245, 253, 258, 279, 287, 342, 357, 388, 413, 445, 469, 525, 533, 639, 664, 687, 706, 726, 735, 755, 779, 790, 814, 828, 835, 852, 875, 888, 896, 911, 919, 927, 965, 968, 1036, 1053, 1054, 1063, 1071, 1106, 1113, 1141, 1158, 1186, 1240, 1257, 1294, 1307, 1317, 1330, 1332, 1347, 1360, 1388, 1396, 1396, 1400, 1417, 1427, 1464, 1471, 1475, 1480, 1485, 1495, 1496, 1510, 1551, 1655, 1803, 3020, 3025, 3027, 3031, 3035, 3039, 3043, 3079, 3083, 3089, 3097, 3107, 3114, 3115, 3127, 3131, 3646
Zero-point energy: 177.5 kcal/mol
Entropy at 298.15 K (vibrations below 60 cm^-1 counted as 60): 576.6 J/(mol K)
Rotational constants (GHz): 0.750, 0.212, 0.187